**Computed electron affinities of radicals (gas phase, 298.15 K, ±1.9 kJ/mol)**

radical	anion	electron affinity (kJ/mol)
CC(C)C[C](N)C#N	CC(C)C[C-](N)C#N	92.5
CC(C)CC([NH])C#N	CC(C)CC([NH-])C#N	167.0